Tautomeric equilibria (computed, isolated molecules, 298.15 K, machine-learned potential, ±3 kJ/mol)

tautomer A: tautomer B, ΔH (A to B) (kJ/mol), ΔG (A to B) (kJ/mol)
- CC(O)=C1COC(Cc2ccccc2)C1: CC(=O)C1COC(Cc2ccccc2)C1, -41.7, -39.2
- C=C(O)C1COC(Cc2ccccc2)C1: CC(=O)C1COC(Cc2ccccc2)C1, -43.2, -46.5